Computed enthalpies of isomers (isolated molecules, 298.15 K):

C11H16N2O4S (±3 kJ/mol):

isomer,relative enthalpy (kJ/mol)
CC(C)(C)[C@H](c1cnsc1C(=O)O)[C@H](N)C(=O)O,0
COC(=O)CNS(=O)(=O)c1cccc(N(C)C)c1,144
CC(=O)Oc1cccc(S(=O)(=O)NCN(C)C)c1,145
CC(C)(C)c1cc(S(=O)(=O)N/C=N\O)ccc1O,243

C10H18N2O5S3 (±1.3 kJ/mol):

isomer,relative enthalpy (kJ/mol)
CS[C@H](OC(=O)O)[C@H](S)/C=C/[C@]1(N)CC[C@H]1S(N)(=O)=O,0
CS[C@H](OC(=O)O)[C@H](S)/C=C/[C@@]1(N)CC[C@@H]1S(N)(=O)=O,4
CS[C@H](OC(=O)O)[C@@H](S)/C=C/[C@]1(N)CC[C@@H]1S(N)(=O)=O,10
CS[C@H](OC(=O)O)[C@@H](S)/C=C/[C@]1(N)CC[C@H]1S(N)(=O)=O,20